Computed conformers (isolated molecules, atoms numbered as in the SMILES, hydrogens last, ±0.1 kcal/mol):

**CC/C(=N/O)[C@@H]1C[C@@H](C(F)(F)F)C[C@@H](C(C)C)[C@@H]1P(C)C**

conformer: shape, relative energy (kcal/mol)
1: C1-C2-C3-N4 -6°; C3-N4-O5-H27 -179°; C2-C3-C6-C7 99°; C7-C8-C9-F10 -179°; C13-C14-C15-C16 56°; C3 on C6 axial; C9 on C8 equatorial; C15 on C14 equatorial; P19 on C18 equatorial, 0.00
2: C1-C2-C3-N4 -6°; C3-N4-O5-H27 177°; C2-C3-C6-C7 20°; C7-C8-C9-F10 -174°; C13-C14-C15-C16 62°, 0.72
3: C1-C2-C3-N4 -5°; C3-N4-O5-H27 177°; C2-C3-C6-C7 21°; C7-C8-C9-F10 66°; C13-C14-C15-C16 -169°, 1.13
4: C1-C2-C3-N4 89°; C3-N4-O5-H27 -177°; C2-C3-C6-C7 108°; C7-C8-C9-F10 -59°; C13-C14-C15-C16 54°; C3 on C6 axial; C9 on C8 equatorial; C15 on C14 equatorial; P19 on C18 equatorial, 1.47
5: C1-C2-C3-N4 -4°; C3-N4-O5-H27 177°; C2-C3-C6-C7 22°; C7-C8-C9-F10 58°; C13-C14-C15-C16 -167°; C3 on C6 equatorial; C9 on C8 axial; C15 on C14 axial; P19 on C18 axial, 1.66

**CC/C(=N/O)[C@@H]1CN(CCO)[C@H]2CCC[C@H]12**

1: C1-C2-C3-N4 -6°; C3-N4-O5-H22 178°; C2-C3-C6-C7 19°; C7-N8-C9-C10 163°; N8-C9-C10-O11 -54°; hydrogen bond O11-H···N8 2.22 Å, 0.00
2: C1-C2-C3-N4 95°; C3-N4-O5-H22 178°; C2-C3-C6-C7 13°; C7-N8-C9-C10 73°; N8-C9-C10-O11 54°; hydrogen bond O11-H···N8 2.21 Å, 0.07
3: C1-C2-C3-N4 94°; C3-N4-O5-H22 178°; C2-C3-C6-C7 14°; C7-N8-C9-C10 164°; N8-C9-C10-O11 -54°; hydrogen bond O11-H···N8 2.22 Å, 0.35
4: C1-C2-C3-N4 -107°; C3-N4-O5-H22 177°; C2-C3-C6-C7 11°; C7-N8-C9-C10 75°; N8-C9-C10-O11 54°; hydrogen bond O11-H···N8 2.21 Å, 0.56

**CC/C(=N\O)[C@@H]1CN(CCO)[C@H]2CCC[C@@H]12**

1: C1-C2-C3-N4 78°; C3-N4-O5-H22 178°; C2-C3-C6-C7 52°; C7-N8-C9-C10 77°; N8-C9-C10-O11 55°; hydrogen bond O11-H···N8 2.22 Å, 0.00
2: C1-C2-C3-N4 78°; C3-N4-O5-H22 179°; C2-C3-C6-C7 50°; C7-N8-C9-C10 165°; N8-C9-C10-O11 -53°; hydrogen bond O11-H···N8 2.23 Å, 0.52
3: C1-C2-C3-N4 -84°; C3-N4-O5-H22 -179°; C2-C3-C6-C7 -174°; C7-N8-C9-C10 75°; N8-C9-C10-O11 53°; hydrogen bond O11-H···N8 2.20 Å, 1.98
4: C1-C2-C3-N4 78°; C3-N4-O5-H22 178°; C2-C3-C6-C7 -177°; C7-N8-C9-C10 75°; N8-C9-C10-O11 54°; hydrogen bond O11-H···N8 2.21 Å, 2.05
5: C1-C2-C3-N4 78°; C3-N4-O5-H22 178°; C2-C3-C6-C7 -179°; C7-N8-C9-C10 161°; N8-C9-C10-O11 -54°; hydrogen bond O11-H···N8 2.22 Å, 2.32

**CC/C(=N/O)[C@@H]1CNc2nc[nH]c2[C@@]1(OC(F)(F)F)[N+](=O)[O-]**

1: C1-C2-C3-N4 -5°; C3-N4-O5-H28 -177°; C2-C3-C6-C7 35°; C13-C14-O15-C16 42°; C14-O15-C16-F17 41°, 0.00
2: C1-C2-C3-N4 -5°; C3-N4-O5-H28 -176°; C2-C3-C6-C7 91°; C13-C14-O15-C16 -177°; C14-O15-C16-F17 -154°, 0.88
3: C1-C2-C3-N4 -6°; C3-N4-O5-H28 -176°; C2-C3-C6-C7 89°; C13-C14-O15-C16 47°; C14-O15-C16-F17 -84°, 1.40
4: C1-C2-C3-N4 107°; C3-N4-O5-H28 -176°; C2-C3-C6-C7 90°; C13-C14-O15-C16 44°; C14-O15-C16-F17 160°, 1.80